Effects of one substituent, calculated (gas phase, 298.15 K, machine-learned potential, ±2 kJ/mol)

Bond dissociation enthalpy:

substituent	molecule	product	bond dissociation enthalpy (kJ/mol)
difluoromethyl	COCC1=CC1C(F)F	COCC1=C[C]1C(F)F + [H]	420
carboxymethyl	COCC1=CC1CC(=O)O	COCC1=C[C]1CC(=O)O + [H]	412
H	COCC1=CC1	COCC1=C[CH]1 + [H]	415
amino	COCC1=CC1N	COCC1=C[C]1N + [H]	404
isopropyl	COCC1=CC1C(C)C	COCC1=C[C]1C(C)C + [H]	412
2-furyl	COCC1=CC1c1ccco1	COCC1=C[C]1c1ccco1 + [H]	386

Oxime formation with NO:

substituent	molecule	product	reaction enthalpy (kJ/mol)
carboxymethyl	CC(C=O)CCC(=O)O	CC(C=NO)CCC(=O)O + O	-58
hydroxy	CC(C=O)CO	CC(C=NO)CO + O	-54
methoxymethyl	COCCC(C)C=O	COCCC(C)C=NO + O	-53
cyanomethyl	CC(C=O)CCC#N	CC(C=NO)CCC#N + O	-52
4-cyanophenyl	CC(C=O)Cc1ccc(C#N)cc1	CC(C=NO)Cc1ccc(C#N)cc1 + O	-54
nitro	CC(C=O)C[N+](=O)[O-]	CC(C=NO)C[N+](=O)[O-] + O	-56
fluoromethyl	CC(C=O)CCF	CC(C=NO)CCF + O	-52
fluoro	CC(C=O)CF	CC(C=NO)CF + O	-55
bromo	CC(C=O)CBr	CC(C=NO)CBr + O	-54
vinyl	C=CCC(C)C=O	C=CCC(C)C=NO + O	-53
methylthio	CSCC(C)C=O	CSCC(C)C=NO + O	-55
hydroxymethyl	CC(C=O)CCO	CC(C=NO)CCO + O	-56
carbamoyl	CC(C=O)CC(N)=O	CC(C=NO)CC(N)=O + O	-49
H	CC(C)C=O	CC(C)C=NO + O	-53
silyl	CC(C=O)C[SiH3]	CC(C=NO)C[SiH3] + O	-54

Proton affinity:

substituent	molecule	product	proton affinity (kJ/mol)
acetyl	CC(=O)C(=O)C(=O)O	CC(=O)C(=O)C(O)=[OH+]	796
4-fluorophenyl	O=C(O)C(=O)c1ccc(F)cc1	O=C(C(O)=[OH+])c1ccc(F)cc1	787
isopropenyl	C=C(C)C(=O)C(=O)O	C=C(C)C(=O)C(O)=[OH+]	783
carboxymethyl	O=C(O)CC(=O)C(=O)O	O=C(O)CC(=O)C(O)=[OH+]	814
benzyl	O=C(O)C(=O)Cc1ccccc1	O=C(Cc1ccccc1)C(O)=[OH+]	803
methylthio	CSC(=O)C(=O)O	CSC(=O)C(O)=[OH+]	780
H	O=CC(=O)O	O=CC(O)=[OH+]	743
4-cyanophenyl	N#Cc1ccc(C(=O)C(=O)O)cc1	N#Cc1ccc(C(=O)C(O)=[OH+])cc1	765
fluoromethyl	O=C(O)C(=O)CF	O=C(CF)C(O)=[OH+]	754
trifluoromethyl	O=C(O)C(=O)C(F)(F)F	O=C(C(O)=[OH+])C(F)(F)F	719
formyl	O=CC(=O)C(=O)O	O=CC(=O)C(O)=[OH+]	768